## Computed conformers (isolated molecules, atoms numbered as in the SMILES, hydrogens last, from a machine-learned potential, ±0.4 kJ/mol)

### NC(=O)Cc1ncnn1CCCO

{"conformer": "1", "shape": "H14-N1-C2-O3 166°; N1-C2-C4-C5 55°; C2-C4-C5-N6 -64°; N8-N9-C10-C11 81°; N9-C10-C11-C12 64°; hydrogen bond N1-H···N6 2.19 Å; hydrogen bond O13-H···O3 1.92 Å", "relative_energy_kj_per_mol": 0.00}
{"conformer": "2", "shape": "H14-N1-C2-O3 169°; N1-C2-C4-C5 54°; C2-C4-C5-N6 -74°; N8-N9-C10-C11 91°; N9-C10-C11-C12 -51°; hydrogen bond N1-H···N6 2.29 Å; hydrogen bond O13-H···N8 2.18 Å", "relative_energy_kj_per_mol": 15.29}
{"conformer": "3", "shape": "H14-N1-C2-O3 -5°; N1-C2-C4-C5 -43°; C2-C4-C5-N6 60°; N8-N9-C10-C11 87°; N9-C10-C11-C12 -52°; hydrogen bond N1-H···N6 2.14 Å; hydrogen bond O13-H···N8 2.16 Å", "relative_energy_kj_per_mol": 17.32}

### O[C@@H]([C@@H]1CCCCO1)[C@@]12CCOC[C@@H]1SCC2

{"conformer": "1", "shape": "H18-O1-C2-C3 72°; O1-C2-C3-C4 -33°; O1-C2-C9-C10 -52°", "relative_energy_kj_per_mol": 0.00}
{"conformer": "2", "shape": "H18-O1-C2-C3 -68°; O1-C2-C3-C4 -64°; O1-C2-C9-C10 154°", "relative_energy_kj_per_mol": 1.70}
{"conformer": "3", "shape": "H18-O1-C2-C3 153°; O1-C2-C3-C4 -65°; O1-C2-C9-C10 -79°", "relative_energy_kj_per_mol": 5.64}
{"conformer": "4", "shape": "H18-O1-C2-C3 -119°; O1-C2-C3-C4 -44°; O1-C2-C9-C10 -59°; hydrogen bond O1-H···O12 1.83 Å", "relative_energy_kj_per_mol": 11.27}
{"conformer": "5", "shape": "H18-O1-C2-C3 57°; O1-C2-C3-C4 42°; O1-C2-C9-C10 42°", "relative_energy_kj_per_mol": 14.56}

### O[C@@H]([C@@H]1CCCCO1)[C@]12CCOC[C@H]1SCC2

{"conformer": "1", "shape": "H18-O1-C2-C3 48°; O1-C2-C3-C4 64°; O1-C2-C9-C10 -42°; C2 on C3 equatorial; C2 on C9 equatorial; C17 on C9 axial; S15 on C14 equatorial; hydrogen bond O1-H···O8 2.16 Å", "relative_energy_kj_per_mol": 0.00}
{"conformer": "2", "shape": "H18-O1-C2-C3 -140°; O1-C2-C3-C4 -61°; O1-C2-C9-C10 159°; C2 on C3 equatorial; C2 on C9 equatorial; C17 on C9 axial; S15 on C14 equatorial", "relative_energy_kj_per_mol": 7.62}
{"conformer": "3", "shape": "H18-O1-C2-C3 -62°; O1-C2-C3-C4 -64°; O1-C2-C9-C10 -79°; C2 on C3 equatorial; C2 on C9 equatorial; C17 on C9 axial; S15 on C14 equatorial", "relative_energy_kj_per_mol": 9.12}
{"conformer": "4", "shape": "H18-O1-C2-C3 67°; O1-C2-C3-C4 -42°; O1-C2-C9-C10 71°; C2 on C3 equatorial; C2 on C9 equatorial; C17 on C9 axial; S15 on C14 equatorial", "relative_energy_kj_per_mol": 15.24}
{"conformer": "5", "shape": "H18-O1-C2-C3 54°; O1-C2-C3-C4 35°; O1-C2-C9-C10 58°; C2 on C3 equatorial; C2 on C9 equatorial; C17 on C9 axial; S15 on C14 equatorial", "relative_energy_kj_per_mol": 20.23}